Enthalpies of isomers, calculated (isolated molecules, 298.15 K)

C7H9BN2O3S (±0.6 kcal/mol)

isomer: relative enthalpy (kcal/mol)
OB(O)[C@H]1OCCc2nc(S)cnc21: 0.2
OB(O)NC(=S)NOc1ccccc1: 0.0

C7H12O (±0.18 kcal/mol)

C=C(C)[C@H]1CC[C@@H]1O: 0.0
C=C(C)[C@H]1CC[C@H]1O: 0.5

C17H30NO3P (±0.3 kcal/mol)

C=C[C@]1(P(C)C)C[C@H]2[C@@H](N)[C@@H](C(=O)OC)CC[C@H]2[C@@H](OC)C1: 5.0
C=C[C@]1(P(C)C)C[C@H]2[C@H](N)[C@@H](C(=O)OC)CC[C@@H]2[C@@H](OC)C1: 0.0
C=C[C@]1(P(C)C)C[C@H]2[C@@H](N)[C@H](C(=O)OC)CC[C@H]2[C@H](OC)C1: 5.9
C=C[C@]1(P(C)C)C[C@@H]2[C@H](N)[C@@H](C(=O)OC)CC[C@H]2[C@H](OC)C1: 3.6

C16H25N3OS (±0.9 kcal/mol)

CC(C)[C@H]1NC[C@@H](OCc2cccc3c2NCNC3)CS1: 0.0
NN[C@H](CC[C@H]1OCS[C@H]2CCCC[C@H]12)c1ccccn1: 15.8
c1nc2c(n1C[C@]13CCCCS[C@@H]1CNCC3)CCOC2: 6.2

C6H11BO4 (±0.2 kcal/mol)

CC(=O)CC/C(O)=C/B(O)O: 0.0
CC(=O)CC/C(O)=C\B(O)O: 5.7

C9H13P (±0.2 kcal/mol)

CP(C)[C@H]1[C@H]2C=CC=C[C@H]21: 2.5
CP(C)[C@@H]1[C@H]2C=CC=C[C@H]21: 0.0